**Effects of one substituent (calculated, isolated molecules, 298.15 K, ±0.02 eV)**

**Bond dissociation enthalpy**

| substituent | molecule | product | bond dissociation enthalpy (eV) |
| --- | --- | --- | --- |
| acetyl | CC(=O)OCOC(=O)C(O)C(C)=O | CC(=O)OC[O] + CC(=O)C(O)[C]=O | 4.140 |
| dimethylamino | CC(=O)OCOC(=O)C(O)N(C)C | CC(=O)OC[O] + CN(C)C(O)[C]=O | 4.165 |
| formyl | CC(=O)OCOC(=O)C(O)C=O | CC(=O)OC[O] + O=[C]C(O)C=O | 4.176 |
| methoxycarbonyl | COC(=O)C(O)C(=O)OCOC(C)=O | COC(=O)C(O)[C]=O + CC(=O)OC[O] | 4.186 |
| acetamido | CC(=O)NC(O)C(=O)OCOC(C)=O | CC(=O)NC(O)[C]=O + CC(=O)OC[O] | 4.200 |
| acetoxy | CC(=O)OCOC(=O)C(O)OC(C)=O | CC(=O)OC[O] + CC(=O)OC(O)[C]=O | 4.205 |
| tert-butyl | CC(=O)OCOC(=O)C(O)C(C)(C)C | CC(=O)OC[O] + CC(C)(C)C(O)[C]=O | 4.207 |
| carbamoyl | CC(=O)OCOC(=O)C(O)C(N)=O | CC(=O)OC[O] + NC(=O)C(O)[C]=O | 4.213 |
| hydroxy | CC(=O)OCOC(=O)C(O)O | CC(=O)OC[O] + O=[C]C(O)O | 4.226 |
| carboxy | CC(=O)OCOC(=O)C(O)C(=O)O | CC(=O)OC[O] + O=[C]C(O)C(=O)O | 4.226 |
| methyl | CC(=O)OCOC(=O)C(C)O | CC(=O)OC[O] + CC(O)[C]=O | 4.232 |
| ethynyl | C#CC(O)C(=O)OCOC(C)=O | C#CC(O)[C]=O + CC(=O)OC[O] | 4.235 |
| mercapto | CC(=O)OCOC(=O)C(O)S | CC(=O)OC[O] + O=[C]C(O)S | 4.235 |
| H | CC(=O)OCOC(=O)CO | CC(=O)OC[O] + O=[C]CO | 4.236 |
| ethyl | CCC(O)C(=O)OCOC(C)=O | CCC(O)[C]=O + CC(=O)OC[O] | 4.237 |
| amino | CC(=O)OCOC(=O)C(N)O | CC(=O)OC[O] + NC(O)[C]=O | 4.239 |
| fluoro | CC(=O)OCOC(=O)C(O)F | CC(=O)OC[O] + O=[C]C(O)F | 4.240 |
| isopropyl | CC(=O)OCOC(=O)C(O)C(C)C | CC(=O)OC[O] + CC(C)C(O)[C]=O | 4.243 |
| aminomethyl | CC(=O)OCOC(=O)C(O)CN | CC(=O)OC[O] + NCC(O)[C]=O | 4.243 |
| benzyl | CC(=O)OCOC(=O)C(O)Cc1ccccc1 | CC(=O)OC[O] + O=[C]C(O)Cc1ccccc1 | 4.245 |
| methoxy | COC(O)C(=O)OCOC(C)=O | COC(O)[C]=O + CC(=O)OC[O] | 4.255 |
| trifluoromethyl | CC(=O)OCOC(=O)C(O)C(F)(F)F | CC(=O)OC[O] + O=[C]C(O)C(F)(F)F | 4.255 |
| bromo | CC(=O)OCOC(=O)C(O)Br | CC(=O)OC[O] + O=[C]C(O)Br | 4.256 |
| chloro | CC(=O)OCOC(=O)C(O)Cl | CC(=O)OC[O] + O=[C]C(O)Cl | 4.262 |
| methylsulfonyl | CC(=O)OCOC(=O)C(O)S(C)(=O)=O | CC(=O)OC[O] + CS(=O)(=O)C(O)[C]=O | 4.266 |
| methylthio | CSC(O)C(=O)OCOC(C)=O | CSC(O)[C]=O + CC(=O)OC[O] | 4.267 |
| nitro | CC(=O)OCOC(=O)C(O)[N+](=O)[O-] | CC(=O)OC[O] + O=[C]C(O)[N+](=O)[O-] | 4.272 |
| cyclopropyl | CC(=O)OCOC(=O)C(O)C1CC1 | CC(=O)OC[O] + O=[C]C(O)C1CC1 | 4.275 |
| hydroxymethyl | CC(=O)OCOC(=O)C(O)CO | CC(=O)OC[O] + O=[C]C(O)CO | 4.276 |
| cyano | CC(=O)OCOC(=O)C(O)C#N | CC(=O)OC[O] + N#CC(O)[C]=O | 4.280 |
| phenyl | CC(=O)OCOC(=O)C(O)c1ccccc1 | CC(=O)OC[O] + O=[C]C(O)c1ccccc1 | 4.333 |

**Deprotonation enthalpy**

| substituent | molecule | product | deprotonation enthalpy (eV) |
| --- | --- | --- | --- |
| 4-fluorophenyl | Cc1ccc(CC(C#N)c2ccc(F)cc2)cc1 | Cc1ccc(C[C-](C#N)c2ccc(F)cc2)cc1 | 15.116 |
| 2-oxopropyl | CC(=O)CC(C#N)Cc1ccc(C)cc1 | CC(=O)C[C-](C#N)Cc1ccc(C)cc1 | 15.692 |
| hydroxymethyl | Cc1ccc(CC(C#N)CO)cc1 | Cc1ccc(C[C-](C#N)CO)cc1 | 15.721 |
| tert-butyl | Cc1ccc(CC(C#N)C(C)(C)C)cc1 | Cc1ccc(C[C-](C#N)C(C)(C)C)cc1 | 16.055 |
| H | Cc1ccc(CCC#N)cc1 | Cc1ccc(C[CH-]C#N)cc1 | 16.086 |
| hydroxy | Cc1ccc(CC(O)C#N)cc1 | Cc1ccc(C[C-](O)C#N)cc1 | 16.168 |
| amino | Cc1ccc(CC(N)C#N)cc1 | Cc1ccc(C[C-](N)C#N)cc1 | 16.174 |

| substituent | molecule | product | deprotonation enthalpy (eV) |
| --- | --- | --- | --- |
| carboxy | COCC(=O)C(=O)O | CO[CH-]C(=O)C(=O)O | 14.577 |
| acetyl | COCC(=O)C(C)=O | CO[CH-]C(=O)C(C)=O | 15.177 |
| chloromethyl | COCC(=O)CCl | CO[CH-]C(=O)CCl | 15.395 |
| hydroxymethyl | COCC(=O)CO | CO[CH-]C(=O)CO | 15.470 |
| fluoromethyl | COCC(=O)CF | CO[CH-]C(=O)CF | 15.492 |
| vinyl | C=CC(=O)COC | C=CC(=O)[CH-]OC | 15.538 |
| H | COCC=O | CO[CH-]C=O | 15.719 |
| methyl | COCC(C)=O | CO[CH-]C(C)=O | 15.865 |
| methoxy | COCC(=O)OC | CO[CH-]C(=O)OC | 16.118 |
| amino | COCC(N)=O | CO[CH-]C(N)=O | 16.345 |